## Calculated heats of reaction (gas phase, 298.15 K, ±0.7 kcal/mol)

reaction                                                                   ΔH (kcal/mol)
COc1oc(Br)cc1N(C)C + ClCl ⇌ CN(C)c1cc(Br)oc1OCCl + Cl                      -30.4
COc1oc(Br)cc1N(C)C + ClCl ⇌ COc1oc(Br)cc1N(C)CCl + Cl                      -33.7
COc1oc(Br)cc1N(C)C + Cl ⇌ COc1oc(Cl)cc1N(C)C + Br                          0.9
COc1oc(Br)cc1N(C)C + O[N+](=O)[O-] ⇌ COc1oc(Br)c([N+](=O)[O-])c1N(C)C + O  -23.4
COc1oc(Br)cc1N(C)C + ClCl ⇌ COc1oc(Br)c(Cl)c1N(C)C + Cl                    -26.3